## Computed isomers of C5H7FS (isolated molecules, 298.15 K, ±0.014 eV)

{"isomer": "C#CCCSCF", "delta_h_relative_to_the_lowest_isomer_listed_ev": 0.000}
{"isomer": "C#C[C@@H](F)CSC", "delta_h_relative_to_the_lowest_isomer_listed_ev": 0.032}
{"isomer": "CSCC=C=CF", "delta_h_relative_to_the_lowest_isomer_listed_ev": 0.061}
{"isomer": "CSC1=C[C@@H]1CF", "delta_h_relative_to_the_lowest_isomer_listed_ev": 0.557}
{"isomer": "CS[C@@H]1C=C1CF", "delta_h_relative_to_the_lowest_isomer_listed_ev": 0.751}